# Computed conformers (isolated molecules, atoms numbered as in the SMILES, hydrogens last, from a machine-learned potential, ±0.4 kJ/mol)

## CC(C)(C)[C@]1(C#N)c2nc(O)cnc2CC[C@H]1Oc1nnno1

conformer: shape | energy above the lowest (kJ/mol)
1: C1-C2-C5-C6 166°; N9-C10-O11-H33 2°; C16-C17-O18-C19 -86°; C17-O18-C19-N20 -1° | 0.0
2: C1-C2-C5-C6 -79°; N9-C10-O11-H33 2°; C16-C17-O18-C19 -85°; C17-O18-C19-N20 1° | 2.2
3: C1-C2-C5-C6 157°; N9-C10-O11-H33 2°; C16-C17-O18-C19 -116°; C17-O18-C19-N20 6° | 3.5

## CC(C)(C)[C@]1(C#N)c2nc(O)cnc2CC[C@@H]1Oc1nnno1

1: C1-C2-C5-C6 161°; N9-C10-O11-H33 1°; C16-C17-O18-C19 82°; C17-O18-C19-N20 2° | 0.0
2: C1-C2-C5-C6 -78°; N9-C10-O11-H33 1°; C16-C17-O18-C19 80°; C17-O18-C19-N20 -176° | 10.7

## O=C(NC1CCCCC1)[C@H]1CC[C@@H]2CNC[C@H]2C1

1: O1-C2-N3-C4 -3°; C2-N3-C4-C5 157°; O1-C2-C10-C11 -61°; N3 on C4 equatorial; C2 on C10 equatorial; C14 on C13 equatorial; C16 on C17 equatorial | 0.0
2: O1-C2-N3-C4 -1°; C2-N3-C4-C5 119°; O1-C2-C10-C11 -62°; N3 on C4 equatorial; C2 on C10 equatorial; C14 on C13 equatorial; C16 on C17 equatorial | 1.6
3: O1-C2-N3-C4 1°; C2-N3-C4-C5 -64°; O1-C2-C10-C11 119°; N3 on C4 equatorial; C2 on C10 equatorial; C14 on C13 equatorial; C16 on C17 equatorial | 14.4
4: O1-C2-N3-C4 -179°; C2-N3-C4-C5 -63°; O1-C2-C10-C11 -69°; N3 on C4 equatorial; C2 on C10 equatorial; C14 on C13 equatorial; C16 on C17 equatorial | 24.6
5: O1-C2-N3-C4 -4°; C2-N3-C4-C5 -81°; O1-C2-C10-C11 -55° | 27.7

## O=C(NC1CCCCC1)[C@H]1CC[C@@H]2CNC[C@@H]2C1

1: O1-C2-N3-C4 3°; C2-N3-C4-C5 -154°; O1-C2-C10-C11 -56°; N3 on C4 equatorial; C2 on C10 equatorial; C14 on C13 equatorial; C16 on C17 axial | 0.0
2: O1-C2-N3-C4 -2°; C2-N3-C4-C5 -63°; O1-C2-C10-C11 -62°; N3 on C4 equatorial; C2 on C10 equatorial; C14 on C13 equatorial; C16 on C17 axial | 6.4
3: O1-C2-N3-C4 2°; C2-N3-C4-C5 82°; O1-C2-C10-C11 99°; N3 on C4 equatorial; C2 on C10 equatorial; C14 on C13 equatorial; C16 on C17 axial | 7.0
4: O1-C2-N3-C4 171°; C2-N3-C4-C5 -84°; O1-C2-C10-C11 -27°; N3 on C4 equatorial; C2 on C10 equatorial; C14 on C13 equatorial; C16 on C17 axial | 10.4